**Deprotonation enthalpies of N#CC1COC(O)C1, calculated (isolated molecules, 298.15 K, ±1.9 kJ/mol)**

ion formed: atom; deprotonation enthalpy (kJ/mol)
N#CC1COC([O-])C1: O; 1478.6
N#C[C-]1COC(O)C1: C; 1517.3